Conformers (computed, isolated molecules, atoms numbered as in the SMILES, hydrogens last, ±0.1 kcal/mol)

**COc1ccc(C(C)(C)C)nn1**

conformer,shape,energy above the lowest (kcal/mol)
1,C1-O2-C3-C4 -180°; C5-C6-C7-C8 180°,0.00
2,C1-O2-C3-C4 0°; C5-C6-C7-C8 180°,5.39

**COc1ccc(C(C)C)nn1**

conformer,shape,energy above the lowest (kcal/mol)
1,C1-O2-C3-C4 -180°; C5-C6-C7-C8 62°,0.00
2,C1-O2-C3-C4 180°; C5-C6-C7-C8 118°,0.09
3,C1-O2-C3-C4 180°; C5-C6-C7-C8 -102°,0.52
4,C1-O2-C3-C4 0°; C5-C6-C7-C8 119°,5.17

**COc1ccc(O)nn1**

conformer,shape,energy above the lowest (kcal/mol)
1,C1-O2-C3-C4 180°; C5-C6-O7-H15 -180°,0.00
2,C1-O2-C3-C4 -1°; C5-C6-O7-H15 -180°,5.58
3,C1-O2-C3-C4 -180°; C5-C6-O7-H15 0°,6.15